# Computed electron affinities of radicals (gas phase, 298.15 K, machine-learned potential, ±1.9 kJ/mol)

| radical | anion | electron affinity (kJ/mol) |
| --- | --- | --- |
| [O]c1ccncc1O | [O-]c1ccncc1O | 283.1 |
| [O]c1cnccc1O | [O-]c1cnccc1O | 256.0 |
| [O]c1cnccc1Cl | [O-]c1cnccc1Cl | 275.5 |
| [O]c1cnccc1F | [O-]c1cnccc1F | 264.3 |
| [S]c1ccncc1Br | [S-]c1ccncc1Br | 302.4 |